Calculated conformers (gas phase, atoms numbered as in the SMILES, hydrogens last, ±0.1 kcal/mol)

FC(F)[C@@H]1SC[C@H]2CC[C@H]21

| conformer | shape | energy above the lowest (kcal/mol) |
| --- | --- | --- |
| 1 | F1-C2-C4-S5 -173° | 0.00 |
| 2 | F1-C2-C4-S5 61° | 1.52 |
| 3 | F1-C2-C4-S5 -59° | 3.37 |
| 4 | F1-C2-C4-S5 179° | 3.85 |
| 5 | F1-C2-C4-S5 68° | 5.11 |

FC(F)[C@@H]1SCCc2ccccc21

| conformer | shape | energy above the lowest (kcal/mol) |
| --- | --- | --- |
| 1 | F1-C2-C4-S5 -166° | 0.00 |
| 2 | F1-C2-C4-S5 63° | 0.60 |
| 3 | F1-C2-C4-S5 -169° | 1.82 |
| 4 | F1-C2-C4-S5 71° | 2.75 |

FC(F)C[C@@H]1CCO[C@H]2CCSC[C@@H]2C1

| conformer | shape | energy above the lowest (kcal/mol) |
| --- | --- | --- |
| 1 | F1-C2-C4-C5 -60°; C2-C4-C5-C6 -57°; O8 on C9 equatorial; C15 on C14 equatorial | 0.00 |
| 2 | F1-C2-C4-C5 -179°; C2-C4-C5-C6 -162°; O8 on C9 equatorial; C15 on C14 equatorial | 0.19 |
| 3 | F1-C2-C4-C5 -168°; C2-C4-C5-C6 -60°; O8 on C9 equatorial; C15 on C14 equatorial | 0.72 |
| 4 | F1-C2-C4-C5 59°; C2-C4-C5-C6 -153°; O8 on C9 equatorial; C15 on C14 equatorial | 0.84 |
| 5 | F1-C2-C4-C5 -65°; C2-C4-C5-C6 79°; O8 on C9 equatorial; C15 on C14 equatorial | 1.17 |